## Torsional profiles (calculated, isolated molecules, the rest relaxed at each angle, atoms numbered as in the SMILES, hydrogens last, from a machine-learned potential, ±0.004 eV)

### Fc1ccc(CCl)cc1

C4-C5-C6-Cl7 angle (degrees): energy (eV)
- 0: 0.055
- 60: 0.013
- 120: 0.012
- 180: 0.055
- 240: 0.012
- 300: 0.013

### CC(C)(C)[C@@H]1CCC(=O)N1

C1-C2-C5-C6 angle (degrees): energy (eV)
- 0: 0.276
- 60: 0.000
- 120: 0.278
- 180: 0.000
- 240: 0.277
- 300: 0.000